## Computed electron affinities of radicals (gas phase, 298.15 K, ±0.02 eV)

radical                       anion                          electron affinity (eV)
[N-]=[N+]=NC=C[S]             [N-]=[N+]=NC=C[S-]             2.335
CC(C)C1CCCCC1[NH]             CC(C)C1CCCCC1[NH-]             0.968
N#C[C](O)C(=O)OCC1CC1         N#C[C-](O)C(=O)OCC1CC1         2.379
N#CC([O])C(=O)OCC1CC1         N#CC([O-])C(=O)OCC1CC1         3.356
C=Cc1cccc(C(=O)[CH]C(=O)O)c1  C=Cc1cccc(C(=O)[CH-]C(=O)O)c1  3.429
C=Cc1cccc(C(=O)CC([O])=O)c1   C=Cc1cccc(C(=O)CC(=O)[O-])c1   3.959